Calculated electron affinities of radicals (gas phase, 298.15 K, machine-learned potential, ±2 kJ/mol)

radical	anion	electron affinity (kJ/mol)
CS[CH]C(=O)NCCl	CS[CH-]C(=O)NCCl	214
CSCC(=O)[N]CCl	CSCC(=O)[N-]CCl	326
CS[CH]C(=O)NCN(C)C	CS[CH-]C(=O)NCN(C)C	177
CSCC(=O)[N]CN(C)C	CSCC(=O)[N-]CN(C)C	284
CS[CH]C(=O)NCNC(C)=O	CS[CH-]C(=O)NCNC(C)=O	199
CSCC(=O)[N]CNC(C)=O	CSCC(=O)[N-]CNC(C)=O	324
CSCC(=O)NC[N]C(C)=O	CSCC(=O)NC[N-]C(C)=O	309
[CH2]C(=O)NCNC(=O)CSC	[CH2-]C(=O)NCNC(=O)CSC	199